Calculated acidities (isolated molecules, 298.15 K, ±0.6 kcal/mol)

**CC(C)CC(=O)Nc1cccc(N)c1**

{"ion_formed": "CC(C)CC(=O)[N-]c1cccc(N)c1", "atom": "N", "deprotonation_enthalpy_kcal_per_mol": 348.7}
{"ion_formed": "CC(C)CC(=O)Nc1cccc([NH-])c1", "atom": "N", "deprotonation_enthalpy_kcal_per_mol": 360.2}
{"ion_formed": "CC(C)[CH-]C(=O)Nc1cccc(N)c1", "atom": "C", "deprotonation_enthalpy_kcal_per_mol": 366.5}

**CC(C)CC(=O)Nc1cccc(O)c1**

{"ion_formed": "CC(C)CC(=O)Nc1cccc([O-])c1", "atom": "O", "deprotonation_enthalpy_kcal_per_mol": 342.6}
{"ion_formed": "CC(C)CC(=O)[N-]c1cccc(O)c1", "atom": "N", "deprotonation_enthalpy_kcal_per_mol": 345.5}
{"ion_formed": "CC(C)[CH-]C(=O)Nc1cccc(O)c1", "atom": "C", "deprotonation_enthalpy_kcal_per_mol": 363.7}

**CC(C)CC(=O)Nc1cccc(S(C)(=O)=O)c1**

{"ion_formed": "CC(C)CC(=O)[N-]c1cccc(S(C)(=O)=O)c1", "atom": "N", "deprotonation_enthalpy_kcal_per_mol": 337.7}
{"ion_formed": "CC(C)[CH-]C(=O)Nc1cccc(S(C)(=O)=O)c1", "atom": "C", "deprotonation_enthalpy_kcal_per_mol": 357.6}
{"ion_formed": "[CH2-]S(=O)(=O)c1cccc(NC(=O)CC(C)C)c1", "atom": "C", "deprotonation_enthalpy_kcal_per_mol": 360.6}

**CC(C)CC(=O)Nc1cccc([N+](=O)[O-])c1**

{"ion_formed": "CC(C)CC(=O)[N-]c1cccc([N+](=O)[O-])c1", "atom": "N", "deprotonation_enthalpy_kcal_per_mol": 336.8}
{"ion_formed": "CC(C)[CH-]C(=O)Nc1cccc([N+](=O)[O-])c1", "atom": "C", "deprotonation_enthalpy_kcal_per_mol": 356.7}

**CC(C)c1cccc(NC(=O)CC(C)(C)C)c1**

{"ion_formed": "CC(C)c1cccc([N-]C(=O)CC(C)(C)C)c1", "atom": "N", "deprotonation_enthalpy_kcal_per_mol": 346.9}
{"ion_formed": "CC(C)c1cccc(NC(=O)[CH-]C(C)(C)C)c1", "atom": "C", "deprotonation_enthalpy_kcal_per_mol": 364.4}

**CC(C)c1cccc(NC(=O)CC(F)(F)F)c1**

{"ion_formed": "CC(C)c1cccc([N-]C(=O)CC(F)(F)F)c1", "atom": "N", "deprotonation_enthalpy_kcal_per_mol": 339.9}
{"ion_formed": "CC(C)c1cccc(NC(=O)[CH-]C(F)(F)F)c1", "atom": "C", "deprotonation_enthalpy_kcal_per_mol": 348.1}

**CC(C)c1cccc(NC(=O)CC(N)=O)c1**

{"ion_formed": "CC(C)c1cccc([N-]C(=O)CC(N)=O)c1", "atom": "N", "deprotonation_enthalpy_kcal_per_mol": 338.6}
{"ion_formed": "CC(C)c1cccc(NC(=O)[CH-]C(N)=O)c1", "atom": "C", "deprotonation_enthalpy_kcal_per_mol": 340.8}
{"ion_formed": "CC(C)c1cccc(NC(=O)CC([NH-])=O)c1", "atom": "N", "deprotonation_enthalpy_kcal_per_mol": 342.0}

**CC(C)c1cccc(NC(=O)CCN)c1**

{"ion_formed": "CC(C)c1cccc([N-]C(=O)CCN)c1", "atom": "N", "deprotonation_enthalpy_kcal_per_mol": 347.8}
{"ion_formed": "CC(C)c1cccc(NC(=O)[CH-]CN)c1", "atom": "C", "deprotonation_enthalpy_kcal_per_mol": 365.2}

**CC(C)c1cccc(NC(=O)CCl)c1**

{"ion_formed": "CC(C)c1cccc([N-]C(=O)CCl)c1", "atom": "N", "deprotonation_enthalpy_kcal_per_mol": 344.1}
{"ion_formed": "CC(C)c1cccc(NC(=O)[CH-]Cl)c1", "atom": "C", "deprotonation_enthalpy_kcal_per_mol": 359.2}

**CC(C)c1cccc(NC(=O)CF)c1**

{"ion_formed": "CC(C)c1cccc([N-]C(=O)CF)c1", "atom": "N", "deprotonation_enthalpy_kcal_per_mol": 345.6}
{"ion_formed": "CC(C)c1cccc(NC(=O)[CH-]F)c1", "atom": "C", "deprotonation_enthalpy_kcal_per_mol": 367.2}

**CC(C)c1cccc(NC(=O)CN(C)C)c1**

{"ion_formed": "CC(C)c1cccc([N-]C(=O)CN(C)C)c1", "atom": "N", "deprotonation_enthalpy_kcal_per_mol": 350.5}
{"ion_formed": "CC(C)c1cccc(NC(=O)[CH-]N(C)C)c1", "atom": "C", "deprotonation_enthalpy_kcal_per_mol": 366.6}

**CC(C)c1cccc(NC(=O)CO)c1**

{"ion_formed": "CC(C)c1cccc([N-]C(=O)CO)c1", "atom": "N", "deprotonation_enthalpy_kcal_per_mol": 339.6}
{"ion_formed": "CC(C)c1cccc(NC(=O)C[O-])c1", "atom": "O", "deprotonation_enthalpy_kcal_per_mol": 350.8}
{"ion_formed": "CC(C)c1cccc(NC(=O)[CH-]O)c1", "atom": "C", "deprotonation_enthalpy_kcal_per_mol": 365.4}